Calculated bond strengths (isolated molecules, 298.15 K, ±0.5 kcal/mol)

NCC(N)C(=O)NCO:

bond,radicals formed,bond dissociation enthalpy (kcal/mol)
C-N,[NH2] (amino radical) + [CH2]C(N)C(=O)NCO,88.4
C-C,[CH2]N + N[CH]C(=O)NCO,71.3
C-N,NC[CH]C(=O)NCO + [NH2] (amino radical),84.5
C-C,N[CH]CN + O=[C]NCO,84.2
C-N,NCC(N)[C]=O + [NH]CO,99.7
C-N,[NH]C(=O)C(N)CN + [CH2]O,101.0
C-O,[CH2]NC(=O)C(N)CN + [OH] (hydroxyl radical),91.2
N-H,[NH]CC(N)C(=O)NCO + [H] (hydrogen atom),101.6
C-H,N[CH]C(N)C(=O)NCO + [H] (hydrogen atom),94.3
C-H,NC[C](N)C(=O)NCO + [H] (hydrogen atom),81.9
N-H,[NH]C(CN)C(=O)NCO + [H] (hydrogen atom),100.8
N-H,NCC(N)C(=O)[N]CO + [H] (hydrogen atom),111.0
C-H,NCC(N)C(=O)N[CH]O + [H] (hydrogen atom),91.8
O-H,NCC(N)C(=O)NC[O] + [H] (hydrogen atom),106.6

C=C(C)PC:

bond,radicals formed,bond dissociation enthalpy (kcal/mol)
C-C,C=[C]PC + [CH3] (methyl radical),92.6
C-P,C=[C]C + C[PH],79.3
C-P,C=C(C)[PH] + [CH3] (methyl radical),68.1
C-H,[CH]=C(C)PC + [H] (hydrogen atom),108.8
C-H,[CH2]C(=C)PC + [H] (hydrogen atom),88.6
P-H,C=C(C)[P]C + [H] (hydrogen atom),76.4
C-H,[CH2]PC(=C)C + [H] (hydrogen atom),97.8

FC1CC1C(F)(F)F:

bond,radicals formed,bond dissociation enthalpy (kcal/mol)
C-F,[F] (fluorine atom) + FC(F)(F)C1[CH]C1,119.1
C-C,FC1[CH]C1 + F[C](F)F,108.1
C-F,F[C](F)C1CC1F + [F] (fluorine atom),126.2
C-H,F[C]1CC1C(F)(F)F + [H] (hydrogen atom),109.0
C-H,FC1[CH]C1C(F)(F)F + [H] (hydrogen atom),110.4
C-H,FC1C[C]1C(F)(F)F + [H] (hydrogen atom),111.7